Bonds broken and formed (calculated, isolated molecules, 298.15 K, bond dissociation enthalpies in kcal/mol, from a machine-learned potential, ±0.5 kcal/mol)

FC(F)(F)c1ncccc1S + ammonia (N) -> NF + FC(F)c1ncccc1S
Broken: F-C in FC(F)(F)c1ncccc1S 118.4, N-H in ammonia (N) 107.2
Formed: F-N in NF 69.7, C-H in FC(F)c1ncccc1S 96.5
ΔH = 225.6 - 166.2 = 59.4 kcal/mol

Fc1cccnc1Cl + hydrogen chloride (Cl) -> Fc1c(Cl)ccnc1Cl + hydrogen ([H][H])
Broken: C-H in Fc1cccnc1Cl 115.1, Cl-H in hydrogen chloride (Cl) 103.0
Formed: C-Cl in Fc1c(Cl)ccnc1Cl 96.0, H-H in hydrogen ([H][H]) 104.1
ΔH = 218.1 - 200.1 = 18.0 kcal/mol

Fc1ncccc1C(F)(F)F + chloromethane (CCl) -> CC(F)(F)F + Fc1ncccc1Cl
Broken: C-C in Fc1ncccc1C(F)(F)F 109.2, C-Cl in chloromethane (CCl) 83.6
Formed: C-C in CC(F)(F)F 102.9, C-Cl in Fc1ncccc1Cl 95.8
ΔH = 192.8 - 198.7 = -5.9 kcal/mol